A relaxed molecule, computed positions (Å). Atoms in the order of the SMILES, hydrogens last

**CC(=O)N[C@@H](O)/C=C/S**

Bonds of each atom but hydrogen, with their lengths:
C1: C2 1.506, H10 1.087, H11 1.087, H12 1.087
C2: C1 1.506, O3 1.222, N4 1.361
O3: C2 1.222
N4: C2 1.361, C5 1.454, H13 1.005
C5: N4 1.454, O6 1.403, C7 1.497, H14 1.093
O6: C5 1.403, H15 0.964
C7: C5 1.497, C8 1.332, H16 1.083
C8: C7 1.332, S9 1.748, H17 1.081
S9: C8 1.748, H18 1.338

Double bonds: C2=O3, C7=C8

Angles: C1–C2–O3 122°, C1–C2–N4 117°, O3–C2–N4 121°, C2–N4–C5 119°, N4–C5–O6 112°, N4–C5–C7 109°, O6–C5–C7 110°, C5–C7–C8 122°, C7–C8–S9 127°

atom  x (Å)   y (Å)   z (Å)
C1    2.780   -1.281  0.569
C2    1.603   -0.447  1.000
O3    1.614   0.216   2.027
N4    0.508   -0.477  0.193
C5    -0.611  0.398   0.505
O6    -0.237  1.750   0.479
C7    -1.710  0.150   -0.480
C8    -2.188  1.107   -1.274
S9    -3.463  0.953   -2.460
H10   3.652   -0.636  0.492
H11   2.616   -1.788  -0.378
H12   2.979   -2.019  1.342
H13   0.604   -0.811  -0.750
H14   -0.937  0.130   1.513
H15   0.405   1.847   1.192
H16   -2.101  -0.860  -0.511
H17   -1.784  2.108   -1.214
H18   -3.729  -0.341  -2.246